## Reaction thermochemistry (computed, isolated molecules, 298.15 K, ±3 kJ/mol)

| reaction | type | ΔH (kJ/mol) | ΔG (kJ/mol) |
| --- | --- | --- | --- |
| O=CN(COC(F)(F)F)CC1(Cl)CCC1 + Cl -> O=CN(COC(F)(F)F)CC1CCC1 + ClCl | reverse of the chlorination of a saturated carbon | 143.7 | 137.3 |
| FC(F)(F)OCNCC1CCC1 + O=CO -> O=CN(COC(F)(F)F)CC1CCC1 + O | reverse of the hydrolysis of the C(=O)-N bond | -20.8 | -13.9 |
| CCC(C)CN(C=O)COC(F)(F)F -> O=CN(COC(F)(F)F)CC1CCC1 + [H][H] | reverse of the opening of the four-membered ring with hydrogen | 146.1 | 114.8 |
| O=C(O)N(COC(F)(F)F)CC1CCC1 + O -> O=CN(COC(F)(F)F)CC1CCC1 + OO | reverse of the oxidation of the C(=O)-H group with hydrogen peroxide | 344.7 | 338.3 |
| C=CC(Br)C(Br)C(C)C -> C=CC=CC(C)C + BrBr | reverse of the addition of bromine to the C=C bond | 103.8 | 54.2 |
| CC(C)C=CC(Br)CBr -> C=CC=CC(C)C + BrBr | reverse of the addition of bromine to the C=C bond | 108.3 | 61.3 |
| CCC=CC(C)C -> C=CC=CC(C)C + [H][H] | reverse of the hydrogenation of the C=C bond | 108.7 | 73.5 |
| C=CC=C + CC(C)C -> C=CC=CC(C)C + C | reverse of the exchange of groups with methane | -20.4 | -18.5 |
| COc1nc(O)sc1[N+](=O)[O-] + O -> COc1csc(O)n1 + O[N+](=O)[O-] | reverse of the nitration of the aromatic ring with nitric acid | 105.4 | 101.1 |
| Oc1nc(OCCl)cs1 + Cl -> COc1csc(O)n1 + ClCl | reverse of the chlorination of a saturated carbon | 126.0 | 124.6 |
| COc1nc(O)sc1Cl + Cl -> COc1csc(O)n1 + ClCl | reverse of the chlorination of the aromatic ring | 97.2 | 98.4 |